Calculated dissociation curves of N=C[N+](=O)[O-] and CC(N)=O, N···O (gas phase, molecules kept rigid in the shapes that they have in contact, zero with the same shapes far apart, ±0.1 kcal/mol)

{"distance_angstrom": 2.36, "energy_kcal_per_mol": -3.8}
{"distance_angstrom": 2.56, "energy_kcal_per_mol": -7.1}
{"distance_angstrom": 2.76, "energy_kcal_per_mol": -7.9}
{"distance_angstrom": 2.96, "energy_kcal_per_mol": -7.4}
{"distance_angstrom": 3.16, "energy_kcal_per_mol": -6.6}
{"distance_angstrom": 3.46, "energy_kcal_per_mol": -5.1}
{"distance_angstrom": 3.76, "energy_kcal_per_mol": -3.8}
{"distance_angstrom": 4.26, "energy_kcal_per_mol": -2.4}
{"distance_angstrom": 4.76, "energy_kcal_per_mol": -1.5}
{"distance_angstrom": 5.76, "energy_kcal_per_mol": -0.7}
{"distance_angstrom": 6.76, "energy_kcal_per_mol": -0.4}
{"distance_angstrom": 8.76, "energy_kcal_per_mol": -0.2}